Reaction energies, computed (isolated molecules, 298.15 K, from a machine-learned potential, ±0.03 eV):

reaction: type | reaction enthalpy (eV)
CCCC(=O)COC + hydrogen cyanide, C#N ⇌ CCCC(O)(C#N)COC: addition of hydrogen cyanide to the carbonyl group | -0.584
CCCC(=O)COC + chlorine, ClCl ⇌ CCCC(=O)C(Cl)OC + hydrogen chloride, Cl: chlorination of a saturated carbon | -1.409
CCCC(=O)COC + hydroxylamine, NO ⇌ CCCC(COC)=NO + water, O: oxime formation | -0.483
CCCC(=O)COC + hydrogen, [H][H] ⇌ CCCC(O)COC: hydrogenation of the C=O bond | -0.736
CCCC(=O)COC + methane, C ⇌ propane, CCC + COCC(C)=O: exchange of groups with methane | 0.116
CCCC(=O)COC + methane, C ⇌ butane, CCCC + COCC=O: exchange of groups with methane | 0.456
CCCC(=O)COC + methanol, CO ⇌ CCCC(O)(COC)OC: addition of methanol to the carbonyl group | -0.377
CCCC(=O)COC + water, O ⇌ CCCC(O)(O)COC: hydration of the carbonyl group | -0.296
CCCC(=O)CS + chlorine, ClCl ⇌ CC(Cl)CC(=O)CS + hydrogen chloride, Cl: chlorination of a saturated carbon | -1.343
CCCC(=O)CS + methylamine, CN ⇌ CCCC(CS)=NC + water, O: imine formation with methylamine | 0.001
CCCC(=O)CS + hydroxylamine, NO ⇌ CCCC(CS)=NO + water, O: oxime formation | -0.468
CCCC(=O)CS + water, O ⇌ CCCC(O)(O)CS: hydration of the carbonyl group | -0.331
CCCC(=O)CS + chlorine, ClCl ⇌ CCC(Cl)C(=O)CS + hydrogen chloride, Cl: chlorination of a saturated carbon | -1.237
CCCC(=O)CS + methanol, CO ⇌ CCCC(O)(CS)OC: addition of methanol to the carbonyl group | -0.408
CCCC(=O)CS + hydrogen, [H][H] ⇌ CCCC(O)CS: hydrogenation of the C=O bond | -0.675
CCCC(=O)CS + methane, C ⇌ butane, CCCC + O=CCS: exchange of groups with methane | 0.447
CCCC(=O)C[N+](=O)[O-] + 3 hydrogen, [H][H] ⇌ CCCC(=O)CN + 2 water, O: reduction of the nitro group with hydrogen | -4.656
CCCC(=O)C[N+](=O)[O-] + hydrogen cyanide, C#N ⇌ CCCC(O)(C#N)C[N+](=O)[O-]: addition of hydrogen cyanide to the carbonyl group | -0.532
CCCC(=O)C[N+](=O)[O-] + methane, C ⇌ ethane, CC + CCC(=O)C[N+](=O)[O-]: exchange of groups with methane | 0.110
CCCC(=O)C[N+](=O)[O-] + hydroxylamine, NO ⇌ CCCC(C[N+](=O)[O-])=NO + water, O: oxime formation | -0.508
CCCC(=O)C[N+](=O)[O-] + chlorine, ClCl ⇌ CC(Cl)CC(=O)C[N+](=O)[O-] + hydrogen chloride, Cl: chlorination of a saturated carbon | -1.297
CCCC(=O)C[N+](=O)[O-] + methanol, CO ⇌ CCCC(O)(C[N+](=O)[O-])OC: addition of methanol to the carbonyl group | -0.532
CCCC(=O)C[N+](=O)[O-] + methylamine, CN ⇌ CCCC(C[N+](=O)[O-])=NC + water, O: imine formation with methylamine | -0.061
CCCC(=O)C[N+](=O)[O-] + chlorine, ClCl ⇌ CCCC(=O)C(Cl)[N+](=O)[O-] + hydrogen chloride, Cl: chlorination of a saturated carbon | -0.941
COC(=O)CC(=O)CF + water, O ⇌ methanol, CO + O=C(O)CC(=O)CF: hydrolysis of the C(=O)-O bond | 0.229
COC(=O)CC(=O)CF + methane, C ⇌ CCC(=O)OC + O=CCF: exchange of groups with methane | 0.366
COC(=O)CC(=O)CF + methanol, CO ⇌ COC(=O)CC(O)(CF)OC: addition of methanol to the carbonyl group | -0.497
COC(=O)CC(=O)CF + hydroxylamine, NO ⇌ COC(=O)CC(CF)=NO + water, O: oxime formation | -0.528
COC(=O)CC(=O)CF + hydrogen, [H][H] ⇌ COC(=O)CC(O)CF: hydrogenation of the C=O bond | -0.869
COC(=O)CC(=O)CF + chlorine, ClCl ⇌ COC(=O)C(Cl)C(=O)CF + hydrogen chloride, Cl: chlorination of a saturated carbon | -0.961
COC(=O)CC(=O)CF + methylamine, CN ⇌ CN=C(CF)CC(=O)OC + water, O: imine formation with methylamine | -0.072
COC(=O)CC(=O)CF + water, O ⇌ COC(=O)CC(O)(O)CF: hydration of the carbonyl group | -0.428